Enthalpies of isomers, computed (gas phase, 298.15 K)

C5H6F3N5S (±0.2 kcal/mol)

isomer	ΔH relative to the lowest isomer listed (kcal/mol)
CS/C(N)=C\c1nnn(C(F)(F)F)n1	5.5
CS/C(N)=C/c1nnn(C(F)(F)F)n1	0.0

C10H12FNO2S (±0.7 kcal/mol)

isomer	ΔH relative to the lowest isomer listed (kcal/mol)
O=S(=O)(NCC1CC1)c1cccc(F)c1	38.5
O=S(=O)(NCF)c1cccc(C2CC2)c1	35.2
C/N=C(/CS(C)(=O)=O)c1ccc(F)cc1	28.7
C[S@](=O)CN(C=O)Cc1ccc(F)cc1	24.7
CS(=O)(=O)[C@H]1CCCc2cc(F)ncc21	7.2
NS(=O)(=O)[C@H]1Cc2ccccc2[C@H](F)C1	0.0

C8H14OS (±0.2 kcal/mol)

isomer	ΔH relative to the lowest isomer listed (kcal/mol)
C1CC[C@H]2CSC[C@H]2OC1	0.5
C1CC[C@H]2CSC[C@@H]2OC1	0.0

C7H14S2 (±0.4 kcal/mol)

isomer	ΔH relative to the lowest isomer listed (kcal/mol)
CSCSCC1CCC1	27.2
CCCSSCC1CC1	22.0
C=CCCSSCCC	16.3
C=CCSSCC(C)C	14.3
C=C(C)CSSCCC	11.5
CS[C@H]1CC[C@H](SC)C1	8.0
CS[C@H]1CCCCSC1	7.5
CS[C@H]1CCC[C@@H]1SC	7.4
CC(C)(C)[C@H]1CSCS1	2.0
CS[C@H]1CCCC[C@H]1S	0.6
CS[C@@H]1CC[C@@H](S)CC1	0.3
CS[C@H]1CCC[C@@H](S)C1	0.0

C7H13NO (±0.19 kcal/mol)

isomer	ΔH relative to the lowest isomer listed (kcal/mol)
C=C[C@H](C)N/C=C/CO	0.3
C=C[C@H](C)N/C=C\CO	0.0

C11H22FN (±0.2 kcal/mol)

isomer	ΔH relative to the lowest isomer listed (kcal/mol)
CC(C)[C@H]1CC[C@@H](N(C)C)C[C@H]1F	2.2
CC(C)[C@H]1CC[C@H](N(C)C)C[C@H]1F	0.2
CC(C)[C@H]1CC[C@H](N(C)C)C[C@@H]1F	0.0

C7H8F3NO2 (±0.2 kcal/mol)

isomer	ΔH relative to the lowest isomer listed (kcal/mol)
C=CCCC(=O)O/N=C\C(F)(F)F	1.6
C=CCCC(=O)O/N=C/C(F)(F)F	0.0

C4H10BrNO (±0.3 kcal/mol)

isomer	ΔH relative to the lowest isomer listed (kcal/mol)
CO[C@H](CN)CBr	10.8
NC[C@H](Br)CCO	0.0